Calculated enthalpies of homolysis (gas phase, 298.15 K, some bonds left out, machine-learned potential, ±0.5 kcal/mol)

COc1ncccc1C(=O)N[Si](C)(C)C

bond: radicals formed; enthalpy of homolysis (kcal/mol)
C-O: methyl radical ([CH3]) + C[Si](C)(C)NC(=O)c1cccnc1[O]; 71.7
C-Si: COc1ncccc1C(=O)N[Si](C)C + methyl radical ([CH3]); 94.4
C-H: [CH2]Oc1ncccc1C(=O)N[Si](C)(C)C + hydrogen atom ([H]); 99.3
C-H: [CH2][Si](C)(C)NC(=O)c1cccnc1OC + hydrogen atom ([H]); 101.7
C-O: methoxy radical (C[O]) + C[Si](C)(C)NC(=O)c1[c]nccc1; 103.5
C-C: COc1[c]cccn1 + C[Si](C)(C)N[C]=O; 104.2
C-H: COc1n[c]ccc1C(=O)N[Si](C)(C)C + hydrogen atom ([H]); 108.3
C-N: COc1ncccc1[C]=O + C[Si](C)(C)[NH]; 109.5
N-H: COc1ncccc1C(=O)[N][Si](C)(C)C + hydrogen atom ([H]); 112.1
C-H: COc1nc[c]cc1C(=O)N[Si](C)(C)C + hydrogen atom ([H]); 114.7
C-H: COc1ncc[c]c1C(=O)N[Si](C)(C)C + hydrogen atom ([H]); 115.0
N-Si: COc1ncccc1C([NH])=O + C[Si](C)C; 122.0

COc1ncn[nH]1

C-O: methyl radical ([CH3]) + [O]c1ncn[nH]1; 64.0
N-H: COC1=NC=N[N]1 + hydrogen atom ([H]); 99.5
C-H: [CH2]Oc1ncn[nH]1 + hydrogen atom ([H]); 99.8
C-O: methoxy radical (C[O]) + [c]1ncn[nH]1; 111.5
C-H: COc1n[c]n[nH]1 + hydrogen atom ([H]); 118.4

COc1ncncc1C(=O)Nc1ccccc1C(F)(F)F

C-O: methyl radical ([CH3]) + [O]c1ncncc1C(=O)Nc1ccccc1C(F)(F)F; 80.6
C-N: COc1ncncc1[C]=O + [NH]c1ccccc1C(F)(F)F; 88.4
C-H: [CH2]Oc1ncncc1C(=O)Nc1ccccc1C(F)(F)F + hydrogen atom ([H]); 100.3
N-H: COc1ncncc1C(=O)[N]c1ccccc1C(F)(F)F + hydrogen atom ([H]); 101.6
C-C: COc1[c]cncn1 + O=[C]Nc1ccccc1C(F)(F)F; 105.8
C-O: methoxy radical (C[O]) + O=C(Nc1ccccc1C(F)(F)F)c1[c]ncnc1; 106.6
C-H: COc1n[c]ncc1C(=O)Nc1ccccc1C(F)(F)F + hydrogen atom ([H]); 109.2
C-H: COc1ncn[c]c1C(=O)Nc1ccccc1C(F)(F)F + hydrogen atom ([H]); 110.2
C-C: COc1ncncc1C(=O)Nc1[c]cccc1 + F[C](F)F; 110.4
C-H: COc1ncncc1C(=O)Nc1[c]cccc1C(F)(F)F + hydrogen atom ([H]); 112.8
C-H: COc1ncncc1C(=O)Nc1c[c]ccc1C(F)(F)F + hydrogen atom ([H]); 112.9
C-H: COc1ncncc1C(=O)Nc1ccc[c]c1C(F)(F)F + hydrogen atom ([H]); 113.7
C-H: COc1ncncc1C(=O)Nc1cc[c]cc1C(F)(F)F + hydrogen atom ([H]); 114.0
C-N: COc1ncncc1C([NH])=O + FC(F)(F)c1[c]cccc1; 114.3
C-F: COc1ncncc1C(=O)Nc1ccccc1[C](F)F + fluorine atom ([F]); 120.9

COc1ncncc1NC(=O)c1cc(C(N)=O)ncc1C(C)=O

C-O: methyl radical ([CH3]) + CC(=O)c1cnc(C(N)=O)cc1C(=O)Nc1cncnc1[O]; 70.9
C-N: COc1ncncc1[NH] + CC(=O)c1cnc(C(N)=O)cc1[C]=O; 84.3
C-C: COc1ncncc1NC(=O)c1[c]cnc(C(N)=O)c1 + acetyl radical (C[C]=O); 93.8
C-H: [CH2]C(=O)c1cnc(C(N)=O)cc1C(=O)Nc1cncnc1OC + hydrogen atom ([H]); 95.8
C-C: COc1ncncc1N[C]=O + CC(=O)c1[c]cc(C(N)=O)nc1; 96.2
N-H: COc1ncncc1[N]C(=O)c1cc(C(N)=O)ncc1C(C)=O + hydrogen atom ([H]); 98.5
C-H: [CH2]Oc1ncncc1NC(=O)c1cc(C(N)=O)ncc1C(C)=O + hydrogen atom ([H]); 99.8
C-C: COc1ncncc1NC(=O)c1c[c]ncc1C(C)=O + N[C]=O; 100.5
C-N: COc1ncncc1NC(=O)c1cc([C]=O)ncc1C(C)=O + amino radical ([NH2]); 106.1
C-O: methoxy radical (C[O]) + CC(=O)c1cnc(C(N)=O)cc1C(=O)Nc1[c]ncnc1; 106.9
C-H: COc1ncncc1NC(=O)c1cc(C(N)=O)n[c]c1C(C)=O + hydrogen atom ([H]); 107.7
C-H: COc1ncn[c]c1NC(=O)c1cc(C(N)=O)ncc1C(C)=O + hydrogen atom ([H]); 109.3
C-H: COc1n[c]ncc1NC(=O)c1cc(C(N)=O)ncc1C(C)=O + hydrogen atom ([H]); 109.7
C-H: COc1ncncc1NC(=O)c1[c]c(C(N)=O)ncc1C(C)=O + hydrogen atom ([H]); 113.9
C-N: COc1[c]cncn1 + CC(=O)c1cnc(C(N)=O)cc1C([NH])=O; 114.3
N-H: COc1ncncc1NC(=O)c1cc(C([NH])=O)ncc1C(C)=O + hydrogen atom ([H]); 116.9

COc1ncncn1

C-O: methyl radical ([CH3]) + [O]c1ncncn1; 89.2
C-H: [CH2]Oc1ncncn1 + hydrogen atom ([H]); 99.5
C-H: COc1n[c]ncn1 + hydrogen atom ([H]); 108.0
C-O: methoxy radical (C[O]) + [c]1ncncn1; 109.2

COc1ncnnc1N(CC(C)(C)CC(C)(C)C)C(=O)[N+](=O)[O-]

C-O: methyl radical ([CH3]) + CC(C)(C)CC(C)(C)CN(C(=O)[N+](=O)[O-])c1nncnc1[O]; 75.9
C-C: [CH2]N(C(=O)[N+](=O)[O-])c1nncnc1OC + C[C](C)CC(C)(C)C; 79.3
C-C: COc1ncnnc1N(C[C](C)CC(C)(C)C)C(=O)[N+](=O)[O-] + methyl radical ([CH3]); 80.5
C-C: COc1ncnnc1N(C[C](C)C)C(=O)[N+](=O)[O-] + [CH2]C(C)(C)C; 80.7
C-C: [CH2]C(C)(C)CN(C(=O)[N+](=O)[O-])c1nncnc1OC + tert-butyl radical (C[C](C)C); 81.1
C-C: COc1ncnnc1N(CC(C)(C)C[C](C)C)C(=O)[N+](=O)[O-] + methyl radical ([CH3]); 81.4
C-N: COc1ncnnc1[N]C(=O)[N+](=O)[O-] + [CH2]C(C)(C)CC(C)(C)C; 85.2
C-H: COc1ncnnc1N([CH]C(C)(C)CC(C)(C)C)C(=O)[N+](=O)[O-] + hydrogen atom ([H]); 97.5
C-H: COc1ncnnc1N(CC(C)(C)[CH]C(C)(C)C)C(=O)[N+](=O)[O-] + hydrogen atom ([H]); 97.8
C-H: [CH2]C(C)(CN(C(=O)[N+](=O)[O-])c1nncnc1OC)CC(C)(C)C + hydrogen atom ([H]); 99.8
C-H: [CH2]C(C)(C)CC(C)(C)CN(C(=O)[N+](=O)[O-])c1nncnc1OC + hydrogen atom ([H]); 100.4
C-H: [CH2]Oc1ncnnc1N(CC(C)(C)CC(C)(C)C)C(=O)[N+](=O)[O-] + hydrogen atom ([H]); 100.4
C-N: COc1[c]nncn1 + CC(C)(C)CC(C)(C)C[N]C(=O)[N+](=O)[O-]; 102.6
C-O: methoxy radical (C[O]) + CC(C)(C)CC(C)(C)CN(C(=O)[N+](=O)[O-])c1[c]ncnn1; 105.8
C-H: COc1n[c]nnc1N(CC(C)(C)CC(C)(C)C)C(=O)[N+](=O)[O-] + hydrogen atom ([H]); 111.2

COc1ncno1

C-O: methyl radical ([CH3]) + [O]c1ncno1; 68.2
C-H: [CH2]Oc1ncno1 + hydrogen atom ([H]); 100.7
C-O: methoxy radical (C[O]) + [c]1ncno1; 114.3
C-H: COc1n[c]no1 + hydrogen atom ([H]); 118.1

COc1ncns1

C-O: methyl radical ([CH3]) + [O]c1ncns1; 66.3
C-H: [CH2]Oc1ncns1 + hydrogen atom ([H]); 100.0
C-O: methoxy radical (C[O]) + [c]1ncns1; 106.3
C-H: COc1n[c]ns1 + hydrogen atom ([H]); 112.5